## Electron affinities of radicals (calculated, gas phase, 298.15 K, ±2 kJ/mol)

radical: anion, electron affinity (kJ/mol)
CC(C)(C)N1CC(C2CC2)[CH]C1=O: CC(C)(C)N1CC(C2CC2)[CH-]C1=O, 156
CC(C)(C)N1C[C](C#N)CC1=O: CC(C)(C)N1C[C-](C#N)CC1=O, 165
CC(C)(C)C1[CH]C(=O)N(S)C1: CC(C)(C)C1[CH-]C(=O)N(S)C1, 185
CC(C)(C)N1CC(C=O)[CH]C1=O: CC(C)(C)N1CC(C=O)[CH-]C1=O, 193
CC(C)(C)N1C[C](C=O)CC1=O: CC(C)(C)N1C[C-](C=O)CC1=O, 196
CC(C)(C)C1CC(=O)N([S])C1: CC(C)(C)C1CC(=O)N([S-])C1, 202
CC(C)(C)N1CC(C#N)[CH]C1=O: CC(C)(C)N1CC(C#N)[CH-]C1=O, 210